**Calculated tautomeric equilibria (isolated molecules, 298.15 K, machine-learned potential, ±2 kJ/mol)**

tautomer A	tautomer B	ΔH (A to B) (kJ/mol)	ΔG (A to B) (kJ/mol)
O=C1C=CC=C(C(=O)OCS)C1	O=C(OCS)c1cccc(O)c1	-76.7	-73.3